# Proton affinities (computed, isolated molecules, 298.15 K, from a machine-learned potential, ±1.9 kJ/mol)

## O=C(C=CCF)CCl

ion formed         atom  proton affinity (kJ/mol)
[OH+]=C(C=CCF)CCl  O     834.8

## C#CC1CN1CC(=O)O

ion formed           atom  proton affinity (kJ/mol)
C#CC1C[NH+]1CC(=O)O  N     921.5

## C=CCC(C=C)C=O

ion formed         atom  proton affinity (kJ/mol)
C=CCC(C=C)C=[OH+]  O     802.9

## CCOC1CCNCO1

ion formed        atom  proton affinity (kJ/mol)
CCOC1CC[NH2+]CO1  N     933.6

## CCCN(C)C

ion formed    atom  proton affinity (kJ/mol)
CCC[NH+](C)C  N     964.9